## Geometry and vibrations (calculated, gas phase, Å, at the energy minimum)

### CN(C)c1ccccc1C(=O)N[C@H]1CCC[C@H](/C=N/O)S1, C15H21N3O2S

42
CN(C)c1ccccc1C(=O)N[C@H]1CCC[C@H](/C=N/O)S1 C15H21N3O2S
C -1.719 1.649 1.177
N -1.269 0.303 0.857
C -0.528 -0.259 1.993
C -2.281 -0.590 0.392
C -3.635 -0.337 0.617
C -4.613 -1.231 0.192
C -4.253 -2.410 -0.445
C -2.909 -2.671 -0.675
C -1.919 -1.770 -0.289
C -0.520 -2.139 -0.700
O -0.177 -3.304 -0.821
N 0.283 -1.086 -1.015
C 1.692 -1.266 -1.255
C 2.152 -0.522 -2.503
C 2.003 0.990 -2.391
C 2.801 1.586 -1.236
C 2.380 1.010 0.114
C 3.120 1.639 1.243
N 2.457 2.225 2.159
O 3.314 2.767 3.124
S 2.689 -0.786 0.200
H -0.839 2.263 1.364
H -2.272 2.066 0.338
H -2.351 1.686 2.073
H -0.121 -1.234 1.737
H -1.179 -0.364 2.869
H 0.298 0.404 2.243
H -3.936 0.558 1.140
H -5.654 -1.007 0.378
H -5.006 -3.113 -0.768
H -2.594 -3.575 -1.177
H -0.049 -0.195 -0.662
H 1.857 -2.336 -1.362
H 1.564 -0.890 -3.346
H 3.197 -0.778 -2.685
H 0.946 1.245 -2.267
H 2.322 1.452 -3.325
H 2.655 2.669 -1.208
H 3.868 1.400 -1.381
H 1.314 1.190 0.279
H 4.207 1.598 1.274
H 2.703 3.164 3.748

Frequencies (harmonic, cm-1): 22, 34, 42, 66, 73, 86, 116, 123, 142, 159, 177, 213, 224, 246, 255, 283, 296, 316, 325, 339, 368, 377, 384, 401, 407, 430, 452, 458, 466, 542, 560, 568, 582, 623, 646, 686, 694, 718, 741, 774, 782, 801, 845, 885, 891, 894, 924, 953, 963, 976, 978, 986, 1004, 1037, 1054, 1068, 1074, 1108, 1117, 1123, 1127, 1155, 1164, 1178, 1186, 1193, 1198, 1218, 1220, 1245, 1273, 1279, 1294, 1303, 1318, 1322, 1334, 1338, 1347, 1379, 1389, 1399, 1445, 1448, 1473, 1477, 1486, 1487, 1489, 1502, 1504, 1509, 1525, 1533, 1574, 1620, 1648, 1696, 1733, 2978, 2988, 3025, 3025, 3042, 3043, 3075, 3082, 3084, 3094, 3096, 3113, 3122, 3132, 3149, 3186, 3200, 3211, 3217, 3475, 3843
Zero-point energy: 922 kJ/mol
Entropy at 298.15 K (vibrations below 60 cm^-1 counted as 60): 613.9 J/(mol K)
Rotational constants (GHz): 0.442, 0.196, 0.158

### CN(C)c1ccccc1C(=O)N[C@H]1CCC[C@H](/C=N\O)S1, C15H21N3O2S

42
CN(C)c1ccccc1C(=O)N[C@H]1CCC[C@H](/C=N\O)S1 C15H21N3O2S
C 2.722 0.377 -0.122
N 2.341 -0.026 1.234
C 3.102 0.730 2.214
C 2.352 -1.441 1.403
C 3.336 -2.076 2.163
C 3.357 -3.460 2.299
C 2.405 -4.239 1.657
C 1.421 -3.618 0.902
C 1.363 -2.231 0.783
C 0.178 -1.709 0.016
O -0.377 -2.391 -0.830
N -0.275 -0.482 0.392
C -1.335 0.174 -0.319
C -2.332 0.825 0.623
C -3.479 1.499 -0.123
C -3.015 2.632 -1.030
C -2.050 2.169 -2.125
C -2.707 1.254 -3.121
N -3.463 1.623 -4.080
O -3.629 3.020 -4.085
S -0.558 1.404 -1.434
H 2.148 -0.176 -0.860
H 2.513 1.438 -0.251
H 3.789 0.198 -0.302
H 4.187 0.608 2.102
H 2.870 1.786 2.082
H 2.815 0.432 3.219
H 4.102 -1.490 2.647
H 4.129 -3.922 2.898
H 2.422 -5.315 1.750
H 0.657 -4.192 0.397
H 0.352 0.064 0.974
H -1.821 -0.588 -0.928
H -1.808 1.556 1.244
H -2.720 0.046 1.283
H -4.015 0.751 -0.714
H -4.195 1.892 0.600
H -2.510 3.395 -0.435
H -3.873 3.099 -1.514
H -1.689 3.044 -2.666
H -2.545 0.184 -3.076
H -4.165 3.155 -4.869

Frequencies (harmonic, cm-1): 18, 32, 35, 53, 64, 87, 118, 120, 137, 156, 185, 200, 219, 232, 261, 277, 296, 317, 328, 342, 353, 379, 395, 407, 423, 438, 450, 471, 522, 559, 568, 585, 601, 640, 655, 696, 705, 730, 776, 782, 789, 803, 846, 866, 887, 890, 911, 926, 931, 964, 966, 978, 1005, 1044, 1056, 1067, 1074, 1103, 1117, 1124, 1129, 1131, 1171, 1180, 1183, 1190, 1195, 1204, 1222, 1248, 1270, 1283, 1292, 1312, 1321, 1328, 1336, 1341, 1348, 1374, 1383, 1396, 1399, 1447, 1471, 1481, 1486, 1490, 1490, 1500, 1502, 1508, 1524, 1530, 1569, 1620, 1647, 1694, 1729, 2978, 2988, 3025, 3028, 3041, 3074, 3079, 3083, 3087, 3094, 3094, 3097, 3137, 3146, 3180, 3186, 3201, 3212, 3217, 3466, 3845
Zero-point energy: 922 kJ/mol
Entropy at 298.15 K (vibrations below 60 cm^-1 counted as 60): 615.8 J/(mol K)
Rotational constants (GHz): 0.664, 0.135, 0.127